**Bond dissociation enthalpies, computed (gas phase, 298.15 K, ±1.9 kJ/mol)**

O=[N+]([O-])C(O)S:

bond: radicals formed; bond dissociation enthalpy (kJ/mol)
C-O: O=[N+]([O-])[CH]S + hydroxyl radical ([OH]); 357.4
C-S: O=[N+]([O-])[CH]O + sulfanyl radical ([SH]); 252.7
C-H: O=[N+]([O-])[C](O)S + hydrogen atom ([H]); 340.5
O-H: [O]C(S)[N+](=O)[O-] + hydrogen atom ([H]); 440.7
S-H: O=[N+]([O-])C(O)[S] + hydrogen atom ([H]); 375.7
C-N: O=[N+][O-] + O[CH]S; 224.7

C=CC1C=C(C(N)=O)C1:

C-C: vinyl radical ([CH]=C) + NC(=O)C1=C[CH]C1; 374.4
C-C: C=CC1C=[C]C1 + N[C]=O; 421.3
C-N: C=CC1C=C([C]=O)C1 + amino radical ([NH2]); 410.6
C-H: [CH]=CC1C=C(C(N)=O)C1 + hydrogen atom ([H]); 466.3
C-H: C=[C]C1C=C(C(N)=O)C1 + hydrogen atom ([H]); 454.6
C-H: C=C[C]1C=C(C(N)=O)C1 + hydrogen atom ([H]); 323.6
C-H: C=CC1[C]=C(C(N)=O)C1 + hydrogen atom ([H]); 463.7
N-H: C=CC1C=C(C([NH])=O)C1 + hydrogen atom ([H]); 465.7
C-H: C=CC1[CH]C(C(N)=O)=C1 + hydrogen atom ([H]); 385.6

Sc1cc(Cl)ccn1:

C-S: sulfanyl radical ([SH]) + Clc1c[c]ncc1; 355.8
C-Cl: Sc1c[c]ccn1 + chlorine atom ([Cl]); 401.8
S-H: [S]c1cc(Cl)ccn1 + hydrogen atom ([H]); 363.4
C-H: Sc1[c]c(Cl)ccn1 + hydrogen atom ([H]); 482.5
C-H: Sc1cc(Cl)[c]cn1 + hydrogen atom ([H]); 485.1
C-H: Sc1cc(Cl)c[c]n1 + hydrogen atom ([H]); 452.5

C#CC1CCCC1Br:

C-C: [C]#C + BrC1[CH]CCC1; 494.3
C-Br: C#CC1[CH]CCC1 + bromine atom ([Br]); 292.4
C-H: [C]#CC1CCCC1Br + hydrogen atom ([H]); 557.5
C-H: C#C[C]1CCCC1Br + hydrogen atom ([H]); 349.5
C-H: C#CC1[CH]CCC1Br + hydrogen atom ([H]); 410.4
C-H: C#CC1C[CH]CC1Br + hydrogen atom ([H]); 406.3
C-H: C#CC1CC[CH]C1Br + hydrogen atom ([H]); 393.2
C-H: C#CC1CCC[C]1Br + hydrogen atom ([H]); 406.8

CC(=O)ONCC(F)F:

C-C: methyl radical ([CH3]) + O=[C]ONCC(F)F; 397.1
C-O: acetyl radical (C[C]=O) + [O]NCC(F)F; 287.2
N-O: CC([O])=O + [NH]CC(F)F; 233.9
C-N: CC(=O)O[NH] + [CH2]C(F)F; 315.0
C-C: [CH2]NOC(C)=O + F[CH]F; 375.6
C-F: CC(=O)ONC[CH]F + fluorine atom ([F]); 503.1
C-H: [CH2]C(=O)ONCC(F)F + hydrogen atom ([H]); 413.9
N-H: CC(=O)O[N]CC(F)F + hydrogen atom ([H]); 369.2
C-H: CC(=O)ON[CH]C(F)F + hydrogen atom ([H]); 402.0
C-H: CC(=O)ONC[C](F)F + hydrogen atom ([H]); 423.7

CNC(=O)CC=[N+]=[N-]:

C-N: methyl radical ([CH3]) + [N-]=[N+]=CCC([NH])=O; 394.8
C-N: C[NH] + [N-]=[N+]=CC[C]=O; 400.8
C-C: CN[C]=O + [CH2]C=[N+]=[N-]; 284.8
C-C: [CH2]C(=O)NC + [CH]=[N+]=[N-]; 340.1
C-H: [CH2]NC(=O)CC=[N+]=[N-] + hydrogen atom ([H]); 393.2
N-H: C[N]C(=O)CC=[N+]=[N-] + hydrogen atom ([H]); 445.8
C-H: CNC(=O)[CH]C=[N+]=[N-] + hydrogen atom ([H]); 313.9
C-H: CNC(=O)C[C]=[N+]=[N-] + hydrogen atom ([H]); 398.6